Geometry and vibrations, calculated (isolated molecules, Å, at the energy minimum)

CNCN(c1c(O)nnnc1NO)[C@@H]1Sc2nncc(F)c2[C@@H]1F, C11H12F2N8O2S:

36
C11H12F2N8O2S
C 3.0176 2.2912 0.7144
N 1.7775 1.8368 0.0858
C 1.5474 0.4130 0.3611
N 0.4493 -0.1520 -0.3963
C 0.6861 -0.7030 -1.6677
C 0.3274 -1.9809 -2.0280
O -0.3161 -2.7822 -1.1586
N 0.5653 -2.5256 -3.2339
N 1.1959 -1.8310 -4.1430
N 1.5692 -0.5942 -3.9142
C 1.3124 -0.0039 -2.7243
N 1.6601 1.2817 -2.6352
O 2.4259 1.8228 -3.6653
C -0.8784 -0.1907 0.1283
S -1.4866 1.4910 0.6269
C -2.5965 0.7791 1.7770
N -3.5527 1.4970 2.3440
N -4.3744 0.8782 3.1988
C -4.2346 -0.4172 3.4490
C -3.2271 -1.1880 2.8675
F -3.1227 -2.4770 3.1700
C -2.3622 -0.5871 1.9987
C -1.1576 -1.1369 1.3141
F -0.1062 -1.1361 2.2225
H 3.8619 1.7942 0.2384
H 3.0549 2.0811 1.7878
H 3.1248 3.3619 0.5639
H 1.0013 2.3627 0.4719
H 2.4583 -0.1189 0.0827
H 1.3679 0.2358 1.4203
H -0.4375 -3.6203 -1.6244
H 1.7880 1.7366 -1.7198
H 2.4102 1.1115 -4.3323
H -1.5403 -0.5169 -0.6735
H -4.9411 -0.8566 4.1380
H -1.2674 -2.1559 0.9556

Harmonic vibrations (cm^-1): 20, 30, 38, 65, 72, 89, 101, 120, 128, 154, 172, 182, 200, 220, 226, 232, 237, 241, 262, 295, 325, 329, 380, 386, 400, 432, 454, 484, 503, 538, 552, 554, 581, 589, 597, 609, 630, 664, 665, 699, 741, 777, 791, 799, 813, 894, 901, 910, 911, 942, 977, 980, 1002, 1018, 1052, 1060, 1102, 1116, 1128, 1157, 1170, 1184, 1189, 1191, 1213, 1242, 1286, 1294, 1306, 1315, 1318, 1352, 1359, 1375, 1381, 1414, 1438, 1448, 1460, 1465, 1482, 1504, 1507, 1510, 1526, 1549, 1588, 1658, 1663, 1671, 3006, 3055, 3086, 3091, 3114, 3141, 3143, 3160, 3211, 3502, 3585, 3751
Zero-point energy: 7.031 eV
Entropy at 298.15 K (vibrations below 60 cm^-1 counted as 60): 636.7 J/(mol K)
Rotational constants (GHz): 0.398, 0.142, 0.121

CNCN(c1cc(CCCO)ccn1)c1nc[nH]c1C, C14H21N5O:

41
C14H21N5O
C 3.3404 -0.9764 1.5361
N 2.3626 -1.8837 2.1172
C 1.2169 -1.2278 2.6762
N 0.4798 -0.3235 1.7722
C -0.1173 -0.8288 0.6392
C -0.6660 0.0141 -0.3475
C -1.2575 -0.5417 -1.4664
C -1.7984 0.3353 -2.5610
C -0.6916 0.8686 -3.4770
C 0.0801 -0.2274 -4.1776
O -0.8429 -0.9783 -4.9608
C -1.2878 -1.9369 -1.5737
C -0.7135 -2.6830 -0.5622
N -0.1329 -2.1634 0.5261
C 0.4042 1.0347 2.0946
N 1.5257 1.8316 2.1795
C 1.0747 3.0152 2.5111
N -0.2806 3.0239 2.6327
C -0.7313 1.7464 2.3881
C -2.1603 1.3464 2.4164
H 4.1829 -1.5555 1.1635
H 3.7017 -0.2951 2.3049
H 2.9420 -0.3626 0.7212
H 2.0363 -2.5436 1.4245
H 1.5314 -0.6022 3.5098
H 0.5308 -1.9940 3.0328
H -0.6121 1.0880 -0.2319
H -2.3269 1.1822 -2.1207
H -2.5134 -0.2270 -3.1596
H 0.0130 1.4655 -2.8939
H -1.1355 1.5223 -4.2295
H 0.5688 -0.8725 -3.4422
H 0.8509 0.2152 -4.8135
H -0.3629 -1.6797 -5.4023
H -1.7360 -2.4162 -2.4322
H -0.7119 -3.7648 -0.6158
H 1.6740 3.8934 2.6769
H -0.8492 3.8124 2.8816
H -2.6571 1.6954 3.3214
H -2.2246 0.2609 2.3878
H -2.7067 1.7324 1.5541

Harmonic vibrations (cm^-1): 19, 25, 31, 49, 57, 71, 73, 121, 128, 138, 156, 187, 191, 213, 228, 238, 261, 282, 294, 352, 362, 374, 398, 455, 462, 472, 486, 512, 546, 594, 664, 665, 686, 726, 744, 760, 795, 817, 819, 822, 850, 877, 885, 925, 949, 963, 976, 984, 987, 1002, 1036, 1054, 1064, 1068, 1087, 1108, 1116, 1130, 1160, 1168, 1168, 1183, 1205, 1235, 1238, 1263, 1264, 1297, 1309, 1322, 1326, 1337, 1373, 1376, 1389, 1394, 1416, 1429, 1458, 1459, 1473, 1478, 1485, 1490, 1492, 1495, 1497, 1498, 1503, 1520, 1528, 1530, 1543, 1602, 1649, 1659, 2999, 3014, 3032, 3038, 3051, 3056, 3066, 3083, 3089, 3095, 3111, 3123, 3125, 3134, 3163, 3187, 3202, 3261, 3547, 3669, 3860
Zero-point energy: 9.513 eV
Entropy at 298.15 K (vibrations below 60 cm^-1 counted as 60): 617.8 J/(mol K)
Rotational constants (GHz): 0.471, 0.222, 0.189